# Calculated heats of reaction (isolated molecules, 298.15 K, ±0.6 kcal/mol)

reaction	type	heat of reaction (kcal/mol)	Gibbs energy of reaction (kcal/mol)
CSCNCBr + ammonia, N -> CSCNCN + hydrogen bromide, Br	exchange of bromine for amino	6.5	7.4
CSCNCC(C)=O + methane, C -> acetaldehyde, CC=O + CCNCSC	exchange of groups with methane	10.5	8.3
CSCNCC(C)C + methane, C -> propane, CCC + CCNCSC	exchange of groups with methane	4.3	2.2
CSCNCC(F)(F)F + methane, C -> CCNCSC + fluoroform, FC(F)F	exchange of groups with methane	7.9	5.8
CSCNCC(N)=O + hydrogen peroxide, OO -> CS(=O)CNCC(N)=O + water, O	oxidation of the sulfur atom with hydrogen peroxide	-52.3	-49.9
CSCNCC1CC1 + chlorine, ClCl -> CSC(Cl)NCC1CC1 + hydrogen chloride, Cl	chlorination of a saturated carbon	-33.6	-32.5
CSCNCC=O + methanol, CO -> COC(O)CNCSC	addition of methanol to the carbonyl group	-13.2	0.4
CSCNCCc1ccccc1 + chlorine, ClCl -> CSCNCCc1ccc(Cl)cc1 + hydrogen chloride, Cl	chlorination of the aromatic ring	-26.7	-26.9
CSCNCN + chlorine, ClCl -> CSC(Cl)NCN + hydrogen chloride, Cl	chlorination of a saturated carbon	-32.0	-31.9
CSCNCN(C)C + chlorine, ClCl -> CSCNCN(C)CCl + hydrogen chloride, Cl	chlorination of a saturated carbon	-32.9	-32.8
CSCNCNC(C)=O + chlorine, ClCl -> CSC(Cl)NCNC(C)=O + hydrogen chloride, Cl	chlorination of a saturated carbon	-31.8	-30.9
CSCNCO + hydrogen peroxide, OO -> CS(=O)CNCO + water, O	oxidation of the sulfur atom with hydrogen peroxide	-54.6	-51.9